## Conformers, computed (gas phase, atoms numbered as in the SMILES, hydrogens last, machine-learned potential, ±0.1 kcal/mol)

### OB(O)/C=C\C=C/c1cccs1

{"conformer": "1", "shape": "H13-O1-B2-O3 0°; O1-B2-O3-H14 180°; O1-B2-C4-C5 1°; C4-C5-C6-C7 176°; C6-C7-C8-C9 178°", "relative_energy_kcal_per_mol": 0.00}
{"conformer": "2", "shape": "H13-O1-B2-O3 0°; O1-B2-O3-H14 -180°; O1-B2-C4-C5 0°; C4-C5-C6-C7 -172°; C6-C7-C8-C9 35°", "relative_energy_kcal_per_mol": 0.40}
{"conformer": "3", "shape": "H13-O1-B2-O3 -175°; O1-B2-O3-H14 0°; O1-B2-C4-C5 26°; C4-C5-C6-C7 -162°; C6-C7-C8-C9 29°", "relative_energy_kcal_per_mol": 0.82}

### OB(O)/C=C\C=C\c1cccs1

{"conformer": "1", "shape": "H13-O1-B2-O3 -180°; O1-B2-O3-H14 0°; O1-B2-C4-C5 179°; C4-C5-C6-C7 -180°; C6-C7-C8-C9 -180°", "relative_energy_kcal_per_mol": 0.00}
{"conformer": "2", "shape": "H13-O1-B2-O3 0°; O1-B2-O3-H14 180°; O1-B2-C4-C5 0°; C4-C5-C6-C7 -180°; C6-C7-C8-C9 -1°", "relative_energy_kcal_per_mol": 0.90}

### OB(O)/C=C/C=C/c1ccncc1

{"conformer": "1", "shape": "H14-O1-B2-O3 0°; O1-B2-O3-H15 180°; O1-B2-C4-C5 -1°; C4-C5-C6-C7 179°; C6-C7-C8-C9 173°", "relative_energy_kcal_per_mol": 0.00}
{"conformer": "2", "shape": "H14-O1-B2-O3 180°; O1-B2-O3-H15 0°; O1-B2-C4-C5 0°; C4-C5-C6-C7 179°; C6-C7-C8-C9 173°", "relative_energy_kcal_per_mol": 0.58}
{"conformer": "3", "shape": "H14-O1-B2-O3 0°; O1-B2-O3-H15 0°; O1-B2-C4-C5 1°; C4-C5-C6-C7 180°; C6-C7-C8-C9 171°", "relative_energy_kcal_per_mol": 2.38}

### OB(O)/C=C/C=C\c1ccncc1

{"conformer": "1", "shape": "H14-O1-B2-O3 0°; O1-B2-O3-H15 180°; O1-B2-C4-C5 0°; C4-C5-C6-C7 174°; C6-C7-C8-C9 -38°", "relative_energy_kcal_per_mol": 0.00}
{"conformer": "2", "shape": "H14-O1-B2-O3 177°; O1-B2-O3-H15 0°; O1-B2-C4-C5 -8°; C4-C5-C6-C7 175°; C6-C7-C8-C9 -43°", "relative_energy_kcal_per_mol": 0.34}
{"conformer": "3", "shape": "H14-O1-B2-O3 0°; O1-B2-O3-H15 0°; O1-B2-C4-C5 1°; C4-C5-C6-C7 174°; C6-C7-C8-C9 -38°", "relative_energy_kcal_per_mol": 2.33}

### OB(O)/C=C\C=C/c1ccncc1

{"conformer": "1", "shape": "H14-O1-B2-O3 180°; O1-B2-O3-H15 0°; O1-B2-C4-C5 180°; C4-C5-C6-C7 174°; C6-C7-C8-C9 141°", "relative_energy_kcal_per_mol": 0.00}
{"conformer": "2", "shape": "H14-O1-B2-O3 -1°; O1-B2-O3-H15 175°; O1-B2-C4-C5 152°; C4-C5-C6-C7 167°; C6-C7-C8-C9 144°", "relative_energy_kcal_per_mol": 0.78}
{"conformer": "3", "shape": "H14-O1-B2-O3 0°; O1-B2-O3-H15 0°; O1-B2-C4-C5 177°; C4-C5-C6-C7 174°; C6-C7-C8-C9 141°", "relative_energy_kcal_per_mol": 2.67}

### O/C=C/C=C/[C@@H]1CO1

{"conformer": "1", "shape": "H9-O1-C2-C3 0°; C2-C3-C4-C5 -179°; C4-C5-C6-C7 -153°", "relative_energy_kcal_per_mol": 0.00}
{"conformer": "2", "shape": "H9-O1-C2-C3 -1°; C2-C3-C4-C5 -180°; C4-C5-C6-C7 69°", "relative_energy_kcal_per_mol": 0.63}
{"conformer": "3", "shape": "H9-O1-C2-C3 178°; C2-C3-C4-C5 -180°; C4-C5-C6-C7 -152°", "relative_energy_kcal_per_mol": 1.01}
{"conformer": "4", "shape": "H9-O1-C2-C3 -178°; C2-C3-C4-C5 -179°; C4-C5-C6-C7 68°", "relative_energy_kcal_per_mol": 1.54}
{"conformer": "5", "shape": "H9-O1-C2-C3 4°; C2-C3-C4-C5 36°; C4-C5-C6-C7 68°", "relative_energy_kcal_per_mol": 3.55}